Computed positions (Å), relaxed molecules. Atoms in the order of the SMILES, hydrogens last

COC1=C[C@H](CC#N)C1

C1: at (-1.988, 1.707, -1.719)
O2: at (-0.676, 1.179, -1.874)
C3: at (-0.333, 0.347, -0.889)
C4: at (-0.910, -0.131, 0.227)
C5: at (0.308, -0.979, 0.553)
C6: at (1.034, -0.617, 1.844)
C7: at (2.307, -1.330, 1.962)
N8: at (3.307, -1.908, 2.017)
C9: at (0.957, -0.405, -0.749)
H10: at (-2.162, 2.364, -2.563)
H11: at (-2.721, 0.900, -1.714)
H12: at (-2.061, 2.269, -0.787)
H13: at (-1.864, -0.002, 0.713)
H14: at (0.146, -2.056, 0.506)
H15: at (0.420, -0.859, 2.713)
H16: at (1.231, 0.456, 1.869)
H17: at (1.160, -1.140, -1.526)
H18: at (1.844, 0.205, -0.582)

C=C(/C=C\c1ccc(C)cc1)OC

C1: at (1.497, 1.733, -3.204)
C2: at (0.947, 0.811, -2.395)
C3: at (-0.401, 0.289, -2.638)
C4: at (-1.250, -0.295, -1.775)
C5: at (-1.144, -0.456, -0.317)
C6: at (-1.644, -1.610, 0.284)
C7: at (-1.594, -1.781, 1.663)
C8: at (-1.066, -0.792, 2.487)
C9: at (-1.006, -0.964, 3.979)
C10: at (-0.594, 0.378, 1.888)
C11: at (-0.631, 0.547, 0.513)
O12: at (1.558, 0.253, -1.323)
C13: at (2.831, 0.765, -0.985)
H14: at (0.919, 2.095, -4.040)
H15: at (2.484, 2.135, -3.059)
H16: at (-0.724, 0.378, -3.667)
H17: at (-2.166, -0.686, -2.204)
H18: at (-2.070, -2.388, -0.337)
H19: at (-1.979, -2.693, 2.103)
H20: at (0.026, -1.059, 4.318)
H21: at (-1.546, -1.855, 4.291)
H22: at (-1.442, -0.105, 4.489)
H23: at (-0.200, 1.172, 2.511)
H24: at (-0.274, 1.468, 0.074)
H25: at (3.550, 0.590, -1.787)
H26: at (2.777, 1.836, -0.778)
H27: at (3.140, 0.233, -0.092)

C#CC/C=C/CCl

C1: at (1.410, -2.123, -1.508)
C2: at (1.277, -1.598, -0.432)
C3: at (1.105, -0.950, 0.865)
C4: at (0.143, 0.205, 0.860)
C5: at (-0.547, 0.632, -0.196)
C6: at (-1.469, 1.795, -0.128)
Cl7: at (-3.161, 1.287, -0.459)
H8: at (1.531, -2.592, -2.453)
H9: at (0.767, -1.692, 1.593)
H10: at (2.078, -0.604, 1.221)
H11: at (0.023, 0.708, 1.813)
H12: at (-0.450, 0.130, -1.150)
H13: at (-1.238, 2.541, -0.882)
H14: at (-1.467, 2.257, 0.854)

FC(F)/C=C/C=C/Cl

F1: at (-2.023, -1.975, 1.557)
C2: at (-1.418, -0.760, 1.666)
F3: at (-2.338, 0.075, 2.224)
C4: at (-1.016, -0.263, 0.327)
C5: at (0.257, 0.028, 0.038)
C6: at (0.694, 0.515, -1.254)
C7: at (1.978, 0.793, -1.501)
Cl8: at (2.528, 1.371, -3.020)
H9: at (-0.584, -0.857, 2.359)
H10: at (-1.810, -0.149, -0.400)
H11: at (1.018, -0.104, 0.802)
H12: at (-0.046, 0.654, -2.032)
H13: at (2.761, 0.674, -0.766)

C=CCC(=C)CO/C=C/CF

C1: at (3.146, 1.496, 0.391)
C2: at (2.850, 0.311, -0.139)
C3: at (1.675, -0.530, 0.273)
C4: at (0.652, -0.627, -0.828)
C5: at (0.408, -1.756, -1.493)
C6: at (-0.037, 0.655, -1.211)
O7: at (-0.452, 1.429, -0.087)
C8: at (-1.506, 0.974, 0.620)
C9: at (-2.237, -0.127, 0.416)
C10: at (-3.382, -0.423, 1.312)
F11: at (-3.103, -1.529, 2.121)
H12: at (2.539, 1.922, 1.179)
H13: at (3.998, 2.066, 0.050)
H14: at (3.465, -0.088, -0.939)
H15: at (1.214, -0.093, 1.160)
H16: at (2.006, -1.537, 0.531)
H17: at (-0.331, -1.796, -2.283)
H18: at (0.944, -2.668, -1.267)
H19: at (-0.893, 0.456, -1.861)
H20: at (0.661, 1.307, -1.733)
H21: at (-1.734, 1.651, 1.433)
H22: at (-2.007, -0.834, -0.366)
H23: at (-4.282, -0.675, 0.751)
H24: at (-3.593, 0.417, 1.972)

C=C(C)COC(=O)/C=C\CCO

C1: at (3.941, -0.620, -1.514)
C2: at (2.857, 0.151, -1.605)
C3: at (2.899, 1.580, -2.054)
C4: at (1.509, -0.413, -1.289)
O5: at (0.923, 0.401, -0.251)
C6: at (-0.280, -0.007, 0.174)
O7: at (-0.841, -0.980, -0.286)
C8: at (-0.774, 0.871, 1.250)
C9: at (-2.042, 0.907, 1.678)
C10: at (-3.196, 0.099, 1.176)
C11: at (-3.410, -1.174, 1.994)
O12: at (-2.292, -2.032, 1.975)
H13: at (4.920, -0.242, -1.777)
H14: at (3.875, -1.646, -1.181)
H15: at (2.489, 2.235, -1.286)
H16: at (3.918, 1.890, -2.271)
H17: at (2.294, 1.716, -2.952)
H18: at (0.850, -0.382, -2.157)
H19: at (1.571, -1.442, -0.941)
H20: at (-0.034, 1.526, 1.687)
H21: at (-2.258, 1.592, 2.491)
H22: at (-3.047, -0.175, 0.134)
H23: at (-4.106, 0.698, 1.242)
H24: at (-3.599, -0.926, 3.040)
H25: at (-4.299, -1.683, 1.609)
H26: at (-1.868, -1.944, 1.113)